## Calculated conformers of CC(C)(C)[C@H](O)/C=C/C(=O)C(=O)O (gas phase, atoms numbered as in the SMILES, hydrogens last, from a machine-learned potential, ±0.1 kcal/mol)

conformer: shape | energy above the lowest (kcal/mol)
1: C1-C2-C5-O6 -180°; C2-C5-O6-H24 170°; C2-C5-C7-C8 111°; C7-C8-C9-O10 -179°; C8-C9-C11-O12 0°; hydrogen bond O13-H···O10 1.92 Å | 0.00
2: C1-C2-C5-O6 63°; C2-C5-O6-H24 66°; C2-C5-C7-C8 121°; C7-C8-C9-O10 0°; C8-C9-C11-O12 0°; hydrogen bond O13-H···O10 1.99 Å | 0.08
3: C1-C2-C5-O6 65°; C2-C5-O6-H24 65°; C2-C5-C7-C8 -99°; C7-C8-C9-O10 -2°; C8-C9-C11-O12 1°; hydrogen bond O13-H···O10 1.99 Å | 0.92
4: C1-C2-C5-O6 64°; C2-C5-O6-H24 64°; C2-C5-C7-C8 -104°; C7-C8-C9-O10 171°; C8-C9-C11-O12 -5°; hydrogen bond O13-H···O10 1.94 Å | 1.55
5: C1-C2-C5-O6 60°; C2-C5-O6-H24 176°; C2-C5-C7-C8 111°; C7-C8-C9-O10 -2°; C8-C9-C11-O12 5° | 2.87